**Heats of reaction (computed, isolated molecules, 298.15 K, from a machine-learned potential, ±0.03 eV)**

reaction: ΔH (eV); Gibbs energy of reaction (eV)
- COc1ccc(CPC(C)=O)cc1 + chlorine (ClCl) → CC(=O)PCc1ccc(OCCl)cc1 + hydrogen chloride (Cl): -1.247; -1.241
- COc1ccc(CPC(C)=O)cc1 + hydrogen cyanide (C#N) → COc1ccc(CPC(C)(O)C#N)cc1: -0.491; 0.038
- COc1ccc(CPC(C)=O)cc1 + methane (C) → COc1ccc(C)cc1 + CPC(C)=O: 0.163; -0.012
- COc1ccc(CPC(C)=O)cc1 + methanol (CO) → COc1ccc(CPC(C)(O)OC)cc1: -0.181; 0.404
- COc1ccc(CPC(C)=O)cc1 + chlorine (ClCl) → COc1ccc(CPC(C)=O)c(Cl)c1 + hydrogen chloride (Cl): -1.324; -1.290
- COc1ccc(CPC(C)=O)cc1 + water (O) → COc1ccc(CPC(C)(O)O)cc1: -0.108; 0.429
- COc1ccc(CPC(C)=O)cc1 + chlorine (ClCl) → COc1ccc(CPC(C)=O)cc1Cl + hydrogen chloride (Cl): -1.208; -1.177
- COc1ccc(CPC(C)=O)cc1 + nitric acid (O[N+](=O)[O-]) → COc1ccc(CPC(C)=O)c([N+](=O)[O-])c1 + water (O): -1.286; -1.203
- CC1(C#CC2CCCCCCC2)CCCc2ocnc2C1 + chlorine (ClCl) → CC1(C#CC2CCCCCCC2)Cc2ncoc2CC(Cl)C1 + hydrogen chloride (Cl): -1.208; -1.186
- CC1(C#CC2CCCCCCC2)CCCc2ocnc2C1 + hydrogen ([H][H]) → CC1(C=CC2CCCCCCC2)CCCc2ocnc2C1: -1.765; -1.372
- CC1(C#CC2CCCCCCC2)CCCc2ocnc2C1 + methane (C) → C#CC1(C)CCCc2ocnc2C1 + CC1CCCCCCC1: 0.237; 0.103
- CC1(C#CC2CCCCCCC2)CCCc2ocnc2C1 + nitric acid (O[N+](=O)[O-]) → CC1(C#CC2CCCCCCC2)CCCc2oc([N+](=O)[O-])nc2C1 + water (O): -0.888; -0.847
- CC1(C#CC2CCCCCCC2)CCCc2ocnc2C1 + chlorine (ClCl) → CC1(C#CC2CCCCCCC2)Cc2ncoc2CCC1Cl + hydrogen chloride (Cl): -1.369; -1.333
- CC1(C#CC2CCCCCCC2)CCCc2ocnc2C1 + chlorine (ClCl) → CC1(C#CC2CCCCCCC2)CCCc2oc(Cl)nc2C1 + hydrogen chloride (Cl): -1.191; -1.175
- O=CCC(=O)C(F)(F)F + methanol (CO) → COC(O)CC(=O)C(F)(F)F: -0.687; -0.092
- O=CCC(=O)C(F)(F)F + hydrogen peroxide (OO) → O=C(O)CC(=O)C(F)(F)F + water (O): -3.816; -3.739
- O=CCC(=O)C(F)(F)F + water (O) → O=C(CC(O)O)C(F)(F)F: -0.475; 0.059
- O=CCC(=O)C(F)(F)F + hydrogen cyanide (C#N) → N#CC(O)(CC=O)C(F)(F)F: -0.689; -0.152
- O=CCC(=O)C(F)(F)F + methylamine (CN) → CN=C(CC=O)C(F)(F)F + water (O): -0.253; -0.193
- O=CCC(=O)C(F)(F)F + water (O) → O=CCC(O)(O)C(F)(F)F: -0.661; -0.110
- O=CCC(=O)C(F)(F)F + methane (C) → CC(=O)C(F)(F)F + acetaldehyde (CC=O): -0.093; -0.189
- O=CCC(=O)C(F)(F)F + hydroxylamine (NO) → O=C(CC=NO)C(F)(F)F + water (O): -0.635; -0.567
- C1CC2CCC(C1)C2 + chlorine (ClCl) → ClC1C2CCCC1CC2 + hydrogen chloride (Cl): -1.429; -1.403
- C1CC2CCC(C1)C2 + chlorine (ClCl) → ClC1CC2CCC(C1)C2 + hydrogen chloride (Cl): -1.397; -1.376
- O=C(O)c1cncc(C2CC2)c1 + methanol (CO) → COC(=O)c1cncc(C2CC2)c1 + water (O): -0.221; -0.168
- O=C(O)c1cncc(C2CC2)c1 + nitric acid (O[N+](=O)[O-]) → O=C(O)c1cnc([N+](=O)[O-])c(C2CC2)c1 + water (O): -1.124; -1.076
- O=C(O)c1cncc(C2CC2)c1 + hydrogen ([H][H]) → CCCc1cncc(C(=O)O)c1: -1.543; -1.217
- O=C(O)c1cncc(C2CC2)c1 + methylamine (CN) → CNC(=O)c1cncc(C2CC2)c1 + water (O): -0.271; -0.243
- O=C(O)c1cncc(C2CC2)c1 + chlorine (ClCl) → O=C(O)c1cnc(Cl)c(C2CC2)c1 + hydrogen chloride (Cl): -1.307; -1.285
- O=C(O)c1cncc(C2CC2)c1 + hydrogen ([H][H]) → CC(C)c1cncc(C(=O)O)c1: -1.587; -1.245
- O=C(O)c1cncc(C2CC2)c1 + chlorine (ClCl) → O=C(O)c1cncc(C2CC2Cl)c1 + hydrogen chloride (Cl): -1.192; -1.167
- O=C(O)c1cncc(C2CC2)c1 → 3-cyclopropylpyridine (c1cncc(C2CC2)c1) + carbon dioxide (O=C=O): -0.187; -0.651